## Calculated tautomers (isolated molecules, 298.15 K, ±0.5 kcal/mol)

| tautomer A | tautomer B | ΔH (A to B) (kcal/mol) | ΔG (A to B) (kcal/mol) |
| --- | --- | --- | --- |
| Nc1nc(=O)[nH]cc1C(=O)O | N=c1[nH]c(=O)[nH]cc1C(=O)O | 3.4 | 3.7 |
| Nc1nc(=O)[nH]cc1C(=O)O | Nc1[nH]c(=O)ncc1C(=O)O | 4.0 | 3.8 |
| Nc1nc(=O)[nH]cc1C(=O)O | N=c1[nH]c(O)ncc1C(=O)O | 15.5 | 15.6 |
| Nc1nc(=O)[nH]cc1C(F)(F)F | N=c1[nH]c(=O)[nH]cc1C(F)(F)F | 1.9 | 2.3 |
| Nc1nc(=O)[nH]cc1C(F)(F)F | N=c1[nH]c(O)ncc1C(F)(F)F | 16.1 | 16.6 |
| Nc1nc(=O)[nH]cc1C(F)(F)F | N=c1nc(O)[nH]cc1C(F)(F)F | 17.3 | 17.6 |
| Nc1nc(=O)[nH]cc1C(F)(F)F | Nc1[nH]c(=O)ncc1C(F)(F)F | 6.9 | 7.0 |
| Nc1nc(=O)[nH]cc1C(F)F | Nc1[nH]c(=O)ncc1C(F)F | 5.8 | 5.3 |
| Nc1nc(=O)[nH]cc1C(F)F | Nc1nc(O)ncc1C(F)F | -0.9 | -1.3 |
| Nc1nc(=O)[nH]cc1C(F)F | N=c1nc(O)[nH]cc1C(F)F | 14.8 | 14.5 |
| Nc1nc(=O)[nH]cc1C(F)F | N=c1[nH]c(O)ncc1C(F)F | 14.2 | 14.1 |
| Nc1nc(=O)[nH]cc1C1CC1 | N=c1[nH]c(=O)[nH]cc1C1CC1 | 0.8 | 0.8 |
| Nc1nc(=O)[nH]cc1C1CC1 | N=c1[nH]c(O)ncc1C1CC1 | 11.6 | 11.8 |
| Nc1nc(=O)[nH]cc1C1CC1 | N=c1nc(O)[nH]cc1C1CC1 | 16.2 | 16.5 |
| Nc1nc(=O)[nH]cc1C1CC1 | Nc1[nH]c(=O)ncc1C1CC1 | 7.4 | 7.4 |